**Conformers of CC(=O)N[C@@H](O)CB(O)O (computed, isolated molecules, atoms numbered as in the SMILES, hydrogens last, ±0.004 eV)**

conformer: shape, energy above the lowest (eV)
1: C1-C2-N4-C5 -177°; C2-N4-C5-O6 55°; N4-C5-O6-H16 -59°; N4-C5-C7-B8 -67°; C5-C7-B8-O9 150°; hydrogen bond O6-H···O3 2.03 Å; hydrogen bond O10-H···O6 1.90 Å, 0.000
2: C1-C2-N4-C5 -175°; C2-N4-C5-O6 136°; N4-C5-O6-H16 -69°; N4-C5-C7-B8 67°; C5-C7-B8-O9 -176°; hydrogen bond O10-H···O3 1.81 Å, 0.096
3: C1-C2-N4-C5 -174°; C2-N4-C5-O6 56°; N4-C5-O6-H16 -60°; N4-C5-C7-B8 -66°; C5-C7-B8-O9 -26°; hydrogen bond O6-H···O3 2.08 Å; hydrogen bond O9-H···O6 1.91 Å, 0.133
4: C1-C2-N4-C5 -174°; C2-N4-C5-O6 135°; N4-C5-O6-H16 -68°; N4-C5-C7-B8 67°; C5-C7-B8-O9 5°; hydrogen bond O9-H···O3 1.84 Å, 0.234
5: C1-C2-N4-C5 -175°; C2-N4-C5-O6 59°; N4-C5-O6-H16 -64°; N4-C5-C7-B8 179°; C5-C7-B8-O9 135°; hydrogen bond O6-H···O3 2.18 Å, 0.300